Conformers of C/C(=C/C(C)C)c1ccc(C)cc1 (calculated, gas phase, atoms numbered as in the SMILES, hydrogens last, ±0.1 kcal/mol)

conformer	shape	relative energy (kcal/mol)
1	C2-C3-C4-C5 121°; C1-C2-C7-C8 57°	0.00
2	C2-C3-C4-C5 -118°; C1-C2-C7-C8 -122°	0.01
3	C2-C3-C4-C5 31°; C1-C2-C7-C8 -102°	3.39